Bond lengths and angles (computed, gas phase, atoms numbered as in the SMILES, hydrogens last)

C=CC=C=CN(C)C:

bond	length (Å)
C1=C2	1.338
C2-C3	1.459
C3=C4	1.317
C4=C5	1.316
C5-N6	1.399
N6-C7	1.447
N6-C8	1.452

angle	value (degrees)
C1-C2-C3	123.1
C2-C3-C4	124.0
C3-C4-C5	175.3
C4-C5-N6	126.2
C5-N6-C7	114.5
C5-N6-C8	113.6
C7-N6-C8	113.0

Fc1ccc(/C=C/C=C/C=C/[SiH3])cc1:

bond	length (Å)
F1-C2	1.342
C2:C3	1.385
C3:C4	1.386
C4:C5	1.401
C5-C6	1.461
C6=C7	1.347
C7-C8	1.441
C8=C9	1.350
C9-C10	1.446
C10=C11	1.348
C11-Si12	1.850
C5:C13	1.399
C13:C14	1.390
C14:C2	1.381

angle	value (degrees)
F1-C2-C3	118.8
F1-C2-C14	119.1
C3-C2-C14	122.1
C2-C3-C4	118.7
C3-C4-C5	121.2
C4-C5-C6	123.0
C4-C5-C13	118.1
C6-C5-C13	118.9
C5-C6-C7	126.8
C6-C7-C8	123.0
C7-C8-C9	123.9
C8-C9-C10	123.3
C9-C10-C11	124.5
C10-C11-Si12	122.8